Reaction thermochemistry (computed, isolated molecules, 298.15 K, machine-learned potential, ±2 kJ/mol)

reaction,type,reaction enthalpy (kJ/mol)
CN=Cc1cccs1 + C ⇌ C=NC + Cc1cccs1,exchange of groups with methane,45.5
C=CC(C=O)CC + C ⇌ C=CCC=O + CCC,exchange of groups with methane,19.0
NCC(Cl)Cl + ClCl ⇌ NC(Cl)C(Cl)Cl + Cl,chlorination of a saturated carbon,-129.2